## Deprotonation enthalpies, calculated (isolated molecules, 298.15 K, from a machine-learned potential, ±0.5 kcal/mol)

### O=C(O)C1CCC(C(=O)O)CC1

ion formed: atom | deprotonation enthalpy (kcal/mol)
O=C([O-])C1CCC(C(=O)O)CC1: O | 333.1
O=C(O)[C-]1CCC(C(=O)O)CC1: C | 364.2

### C=NCS(C)=O

C=N[CH-]S(C)=O: C | 362.2
C=NCS([CH2-])=O: C | 372.1

### CC(C)(C)C(COC(F)(F)F)=NO

CC(C)(C)C(COC(F)(F)F)=N[O-]: O | 348.6

### CCc1csc(C(N)=O)n1

CCc1csc(C([NH-])=O)n1: N | 355.1